**Reaction thermochemistry (computed, isolated molecules, 298.15 K, ±0.03 eV)**

reaction: heat of reaction (eV) | ΔG (eV) | log10 K
N#Cc1ccc(NC(=O)O)cc1 + O[N+](=O)[O-] -> N#Cc1ccc(NC(=O)O)c([N+](=O)[O-])c1 + O: -1.177 | -1.097 | 18.5
C=CSC(C=C)B(O)O + C=CC=C -> C=CC(SC1CC=CCC1)B(O)O: -1.763 | -1.102 | 18.6
CN(C)COC(=S)Cc1ccc([N+](=O)[O-])cc1 + ClCl -> CN(C)C(Cl)OC(=S)Cc1ccc([N+](=O)[O-])cc1 + Cl: -1.312 | -1.268 | 21.4
CC(=O)c1cccc2ccccc12 + ClCl -> CC(=O)c1cccc2cccc(Cl)c12 + Cl: -1.057 | -1.029 | 17.4
CC(=O)OCNC(=O)C(C=O)CC(F)(F)F + ClCl -> O=CC(CC(F)(F)F)C(=O)NCOC(=O)CCl + Cl: -0.950 | -0.901 | 15.2
CON1CCC(N)CC1=O + ClCl -> NC1CCN(OCCl)C(=O)C1 + Cl: -1.393 | -1.371 | 23.2
COC(=O)C1CC(=O)N(F)C1 + ClCl -> O=C(OCCl)C1CC(=O)N(F)C1 + Cl: -1.192 | -1.156 | 19.5
COC(=O)COC(=S)CCl + ClCl -> O=C(COC(=S)CCl)OCCl + Cl: -1.199 | -1.160 | 19.6